# Geometry, computed (gas phase, Å, at the energy minimum)

## C=C[C@@](N)(C(=O)N[C@@H]1NCCCO1)[Si](C)(C)C, C11H23N3O2Si

40
C=C[C@@](N)(C(=O)N[C@@H]1NCCCO1)[Si](C)(C)C C11H23N3O2Si
C 0.503 1.980 3.739
C -0.206 1.460 2.736
C 0.361 1.039 1.412
N 1.806 0.798 1.396
C -0.402 -0.178 0.907
O -1.616 -0.261 1.006
N 0.366 -1.126 0.312
C -0.223 -2.200 -0.406
N 0.615 -3.366 -0.354
C 0.024 -4.454 -1.138
C -0.335 -4.019 -2.554
C -1.152 -2.740 -2.484
O -0.461 -1.746 -1.738
Si -0.033 2.426 0.121
C -1.798 2.971 0.326
C 1.137 3.838 0.491
C 0.281 1.754 -1.587
H 1.573 2.131 3.670
H 0.024 2.266 4.663
H -1.276 1.326 2.836
H 2.316 1.670 1.399
H 2.079 0.303 2.239
H 1.340 -0.894 0.189
H -1.186 -2.436 0.054
H 1.522 -3.129 -0.743
H -0.877 -4.777 -0.612
H 0.717 -5.293 -1.139
H -0.901 -4.799 -3.067
H 0.576 -3.830 -3.126
H -1.331 -2.314 -3.469
H -2.122 -2.937 -2.012
H -2.468 2.115 0.248
H -2.061 3.692 -0.451
H -1.958 3.444 1.294
H 2.172 3.598 0.242
H 1.090 4.128 1.542
H 0.858 4.707 -0.106
H -0.348 0.888 -1.800
H 0.075 2.520 -2.336
H 1.320 1.444 -1.699

Rotational constants (GHz): 0.808, 0.239, 0.217

## C=C[C@@](N)(C(=O)N[C@H]1NCCCO1)[Si](C)(C)C, C11H23N3O2Si

40
C=C[C@@](N)(C(=O)N[C@H]1NCCCO1)[Si](C)(C)C C11H23N3O2Si
C 3.737 1.354 -1.466
C 2.462 1.467 -1.092
C 1.538 0.312 -0.836
N 2.187 -0.980 -0.608
C 0.617 0.662 0.322
O 0.114 1.778 0.436
N 0.357 -0.342 1.179
C -0.598 -0.190 2.236
N -1.923 0.067 1.711
C -2.869 0.227 2.814
C -2.865 -1.055 3.629
C -1.443 -1.362 4.059
O -0.569 -1.399 2.937
Si 0.370 0.124 -2.367
C -0.246 1.802 -2.878
C 1.405 -0.635 -3.727
C -1.033 -1.013 -1.913
H 4.213 0.392 -1.604
H 4.342 2.232 -1.639
H 2.015 2.445 -0.964
H 2.985 -0.860 0.008
H 2.547 -1.360 -1.473
H 0.699 -1.264 0.958
H -0.273 0.627 2.903
H -1.857 0.928 1.177
H -2.599 1.071 3.467
H -3.855 0.428 2.401
H -3.501 -0.954 4.510
H -3.243 -1.874 3.017
H -1.358 -2.335 4.534
H -1.089 -0.598 4.763
H 0.568 2.427 -3.246
H -0.984 1.706 -3.676
H -0.710 2.311 -2.033
H 2.332 -0.079 -3.876
H 0.850 -0.610 -4.666
H 1.652 -1.679 -3.528
H -0.656 -1.990 -1.608
H -1.691 -1.159 -2.772
H -1.631 -0.620 -1.089

Rotational constants (GHz): 0.803, 0.238, 0.222

## CP(C)[C@@H](N)C(=O)NC[S@@](C)=O, C6H15N2O2PS

27
CP(C)[C@@H](N)C(=O)NC[S@@](C)=O C6H15N2O2PS
C -0.352 3.332 -0.124
P -1.684 2.103 0.126
C -1.792 1.411 -1.570
C -0.740 0.761 1.032
N -1.710 -0.218 1.520
C 0.302 0.114 0.146
O 1.358 0.667 -0.128
N -0.055 -1.095 -0.357
C 0.819 -1.851 -1.188
S 1.598 -3.238 -0.286
C 2.528 -2.251 0.884
O 0.497 -3.874 0.482
H 0.543 2.877 -0.547
H -0.102 3.800 0.827
H -0.727 4.106 -0.792
H -2.389 0.500 -1.560
H -2.301 2.142 -2.198
H -0.812 1.200 -1.997
H -0.189 1.286 1.819
H -1.333 -0.762 2.285
H -2.541 0.252 1.855
H -0.902 -1.508 0.004
H 0.269 -2.328 -1.997
H 1.601 -1.207 -1.586
H 1.833 -1.650 1.465
H 3.048 -2.953 1.531
H 3.235 -1.617 0.353

Rotational constants (GHz): 1.502, 0.357, 0.344

## C#CCc1cc(CF)on1, C7H6FNO

16
C#CCc1cc(CF)on1 C7H6FNO
C 0.605 -2.748 -2.152
C 1.098 -2.132 -1.242
C 1.672 -1.377 -0.130
C 0.895 -0.132 0.167
C -0.511 0.015 0.343
C -0.649 1.331 0.610
C -1.831 2.191 0.890
F -2.961 1.404 0.897
O 0.542 1.949 0.603
N 1.529 1.001 0.314
H 0.178 -3.290 -2.958
H 1.689 -2.009 0.759
H 2.701 -1.097 -0.351
H -1.278 -0.732 0.267
H -1.735 2.673 1.863
H -1.943 2.954 0.122

Rotational constants (GHz): 2.519, 0.768, 0.616

## N#Cc1ccc(C[C@@H](C#N)C(F)(F)F)cc1, C11H7F3N2

23
N#Cc1ccc(C[C@@H](C#N)C(F)(F)F)cc1 C11H7F3N2
N -1.097 1.681 5.207
C -0.939 1.433 4.087
C -0.736 1.125 2.700
C 0.337 1.694 2.013
C 0.530 1.389 0.674
C -0.336 0.522 0.007
C -0.089 0.172 -1.434
C 0.880 -1.018 -1.567
C 0.305 -2.231 -0.983
N -0.192 -3.160 -0.507
C 1.250 -1.270 -3.022
F 1.839 -0.187 -3.536
F 0.178 -1.541 -3.764
F 2.100 -2.287 -3.138
C -1.406 -0.038 0.704
C -1.610 0.258 2.044
H 1.006 2.369 2.527
H 1.358 1.837 0.140
H -1.024 -0.081 -1.932
H 0.351 1.020 -1.955
H 1.813 -0.795 -1.047
H -2.080 -0.716 0.198
H -2.438 -0.178 2.583

Rotational constants (GHz): 1.436, 0.231, 0.216